Bond dissociation enthalpies (calculated, gas phase, 298.15 K, ±0.5 kcal/mol)

C=C(C1CC1)C(F)(F)F:

| bond | radicals formed | bond dissociation enthalpy (kcal/mol) |
| --- | --- | --- |
| C-F | C=C([C](F)F)C1CC1 + [F] | 117.8 |
| C-C | C=[C]C(F)(F)F + [CH]1CC1 | 113.2 |
| C-H | [CH]=C(C1CC1)C(F)(F)F + [H] | 113.0 |
| C-H | C=C(C1[CH]C1)C(F)(F)F + [H] | 109.0 |
| C-C | C=[C]C1CC1 + F[C](F)F | 105.8 |
| C-H | C=C([C]1CC1)C(F)(F)F + [H] | 96.4 |

NCc1nc(Br)cs1:

| bond | radicals formed | bond dissociation enthalpy (kcal/mol) |
| --- | --- | --- |
| C-H | NCc1nc(Br)[c]s1 + [H] | 118.8 |
| N-H | [NH]Cc1nc(Br)cs1 + [H] | 99.6 |
| C-C | [CH2]N + Brc1cs[c]n1 | 97.6 |
| C-Br | NCc1n[c]cs1 + [Br] | 81.9 |
| C-H | N[CH]c1nc(Br)cs1 + [H] | 75.7 |
| C-N | [NH2] + [CH2]c1nc(Br)cs1 | 72.1 |

CC(O)=CC(F)(F)F:

| bond | radicals formed | bond dissociation enthalpy (kcal/mol) |
| --- | --- | --- |
| C-F | CC(O)=C[C](F)F + [F] | 118.7 |
| C-H | CC(O)=[C]C(F)(F)F + [H] | 116.5 |
| C-C | [CH]=C(C)O + F[C](F)F | 112.8 |
| C-O | C[C]=CC(F)(F)F + [OH] | 111.6 |
| C-C | [CH3] + O[C]=CC(F)(F)F | 105.2 |
| C-H | [CH2]C(O)=CC(F)(F)F + [H] | 92.2 |
| O-H | CC([O])=CC(F)(F)F + [H] | 89.8 |